**Electron affinities of radicals (calculated, isolated molecules, 298.15 K, machine-learned potential, ±2 kJ/mol)**

radical	anion	electron affinity (kJ/mol)
[CH2]C(=O)NCOC(=O)C(O)NC(C)=O	[CH2-]C(=O)NCOC(=O)C(O)NC(C)=O	221
CC(=O)[N]COC(=O)C(O)NC(C)=O	CC(=O)[N-]COC(=O)C(O)NC(C)=O	372
CC(=O)NCOC(=O)[C](O)NC(C)=O	CC(=O)NCOC(=O)[C-](O)NC(C)=O	180
CC(=O)NCOC(=O)C([O])NC(C)=O	CC(=O)NCOC(=O)C([O-])NC(C)=O	317
CC(=O)[N]C(O)C(=O)OCNC(C)=O	CC(=O)[N-]C(O)C(=O)OCNC(C)=O	359
[CH2]C(=O)NC(O)C(=O)OCNC(C)=O	[CH2-]C(=O)NC(O)C(=O)OCNC(C)=O	243
[CH2]C(=O)CCOC(=O)OCC1CC1	[CH2-]C(=O)CCOC(=O)OCC1CC1	202
CC(=O)[CH]COC(=O)OCC1CC1	CC(=O)[CH-]COC(=O)OCC1CC1	216
CSC1CC(C[O])CO1	CSC1CC(C[O-])CO1	212
CC(C)c1cccc(C(=O)O[CH]C(=O)O)c1	CC(C)c1cccc(C(=O)O[CH-]C(=O)O)c1	192
CC(C)c1cccc(C(=O)OCC([O])=O)c1	CC(C)c1cccc(C(=O)OCC(=O)[O-])c1	372
COCOC(=O)[C](N)CN	COCOC(=O)[C-](N)CN	121
COCOC(=O)C([NH])CN	COCOC(=O)C([NH-])CN	160
COCOC(=O)C(N)C[NH]	COCOC(=O)C(N)C[NH-]	133
[NH]C(=O)C1CCCC(O)O1	[NH-]C(=O)C1CCCC(O)O1	338
NC(=O)[C]1CCCC(O)O1	NC(=O)[C-]1CCCC(O)O1	132
NC(=O)C1CCCC([O])O1	NC(=O)C1CCCC([O-])O1	268
[CH2]C(=O)Nc1cc(Cl)ccn1	[CH2-]C(=O)Nc1cc(Cl)ccn1	213
CC(=O)[N]c1cc(Cl)ccn1	CC(=O)[N-]c1cc(Cl)ccn1	298
[CH2]C(=O)n1cncn1	[CH2-]C(=O)n1cncn1	252
[CH2]C(=O)c1ccc(CC)nc1	[CH2-]C(=O)c1ccc(CC)nc1	214
[N-]=[N+]=N[CH]C(=O)O	[N-]=[N+]=N[CH-]C(=O)O	174